Geometry and vibrations of CCCNC(=O)[C@@H](N)O, C5H12N2O2 (calculated, gas phase, Å, at the energy minimum)

21
CCCNC(=O)[C@@H](N)O
H 3.518 0.547 0.259
H 2.165 0.676 2.097
H -0.189 -0.882 -2.020
H 2.327 0.930 -0.779
N 0.020 -0.500 0.685
C 0.302 0.755 1.064
H -1.693 -0.931 -2.927
C -1.347 -0.964 0.537
O 1.927 2.490 1.167
H 1.036 2.826 1.350
O -0.534 1.598 1.364
C 1.794 1.094 1.156
H 0.796 -1.037 0.335
C -1.228 -1.208 -1.983
H -1.926 -0.529 1.349
H -3.003 -0.899 -0.802
C -1.959 -0.583 -0.805
N 2.526 0.454 0.093
H -1.344 -2.047 0.659
H -1.955 0.505 -0.886
H -1.235 -2.297 -1.914

Frequencies (harmonic, cm-1): 37, 60, 79, 112, 205, 241, 282, 300, 367, 370, 443, 482, 525, 534, 582, 652, 765, 796, 863, 885, 896, 951, 1002, 1085, 1118, 1137, 1154, 1178, 1206, 1265, 1293, 1313, 1324, 1384, 1388, 1402, 1423, 1482, 1485, 1495, 1510, 1516, 1581, 1674, 1739, 3021, 3034, 3046, 3059, 3088, 3110, 3120, 3122, 3502, 3591, 3621, 3685
Zero-point energy: 115.2 kcal/mol
Entropy at 298.15 K (vibrations below 60 cm^-1 counted as 60): 419.7 J/(mol K)
Rotational constants (GHz): 2.806, 0.917, 0.801